Reaction thermochemistry (calculated, isolated molecules, 298.15 K, ±4 kJ/mol)

reaction	reaction enthalpy (kJ/mol)
C=CCC(=NO)c1ccc(OC)o1 + C ⇌ C=CC + COc1ccc(C(C)=NO)o1	6
C=CCC(=NO)c1ccc(OC)o1 + ClCl ⇌ C=CCC(=NO)c1cc(Cl)c(OC)o1 + Cl	-102
C=CCC(=NO)c1ccc(OC)o1 + ClCl ⇌ C=CC(Cl)C(=NO)c1ccc(OC)o1 + Cl	-112
C=CCC(=NO)c1ccc(OC)o1 + ClCl ⇌ C=CCC(=NO)c1oc(OC)cc1Cl + Cl	-101
C=CCC(=NO)c1ccc(OC)o1 + O[N+](=O)[O-] ⇌ C=CCC(=NO)c1oc(OC)cc1[N+](=O)[O-] + O	-94
C=CCC(=NO)c1ccc(OC)o1 + C ⇌ C=CCC=NO + COc1ccc(C)o1	34
C=CCC(=NO)c1ccc(OC)o1 + O ⇌ COc1ccc(C(CCCO)=NO)o1	-47
C=CCC(=NO)c1ccc(OC)o1 + Br ⇌ COc1ccc(C(CCCBr)=NO)o1	-75
C=CCC(=O)CC(=O)C1NC2CCSCC2CS1 + Br ⇌ CC(Br)CC(=O)CC(=O)C1NC2CCSCC2CS1	-79
C=CCC(=O)CC(=O)C1NC2CCSCC2CS1 + [H][H] ⇌ C=CCC(=O)CC(O)C1NC2CCSCC2CS1	-50
C=CCC(=O)CC(=O)C1NC2CCSCC2CS1 + Cl ⇌ O=C(CCCCl)CC(=O)C1NC2CCSCC2CS1	-53
C=CCC(=O)CC(=O)C1NC2CCSCC2CS1 + NO ⇌ C=CCC(CC(=O)C1NC2CCSCC2CS1)=NO + O	-29
C=CCC(=O)CC(=O)C1NC2CCSCC2CS1 + ClCl ⇌ C=CCC(=O)CC(=O)C1NC2CCSCC2(Cl)CS1 + Cl	-116
C=CCC(=O)CC(=O)C1NC2CCSCC2CS1 + O ⇌ C=CCC(O)(O)CC(=O)C1NC2CCSCC2CS1	-37
C=CCC(=O)CC(=O)C1NC2CCSCC2CS1 + OO ⇌ C=CCC(=O)CC(=O)C1NC2CCSCC2CS1=O + O	-192
C=CCC(=O)CC(=O)C1NC2CCSCC2CS1 + Cl ⇌ CC(Cl)CC(=O)CC(=O)C1NC2CCSCC2CS1	-48
C=CCC(=O)NC(Sc1cccc(C#N)c1)c1nc(Cl)ns1 + O[N+](=O)[O-] ⇌ C=CCC(=O)NC(Sc1cc(C#N)ccc1[N+](=O)[O-])c1nc(Cl)ns1 + O	-85
C=CCC(=O)NC(Sc1cccc(C#N)c1)c1nc(Cl)ns1 + OO ⇌ C=CCC(=O)NC(c1nc(Cl)ns1)S(=O)c1cccc(C#N)c1 + O	-205
C=CCC(=O)NC(Sc1cccc(C#N)c1)c1nc(Cl)ns1 + O ⇌ C=CCC(=O)O + N#Cc1cccc(SC(N)c2nc(Cl)ns2)c1	28
C=CCC(=O)NC(Sc1cccc(C#N)c1)c1nc(Cl)ns1 + C ⇌ C#N + C=CCC(=O)NC(Sc1cccc(C)c1)c1nc(Cl)ns1	34
C=CCC(=O)NC(Sc1cccc(C#N)c1)c1nc(Cl)ns1 + ClCl ⇌ C=CC(Cl)C(=O)NC(Sc1cccc(C#N)c1)c1nc(Cl)ns1 + Cl	-108
C=CCC(=O)NC(Sc1cccc(C#N)c1)c1nc(Cl)ns1 + O ⇌ C=CCC(=O)NC(Sc1cccc(C(N)=O)c1)c1nc(Cl)ns1	-77
C=CCC(=O)NC(Sc1cccc(C#N)c1)c1nc(Cl)ns1 + BrBr ⇌ N#Cc1cccc(SC(NC(=O)CC(Br)CBr)c2nc(Cl)ns2)c1	-115
C=CCC(=O)OC(=O)c1nnc(N)c(Br)c1[N+](=O)[O-] + Br ⇌ Nc1nnc(C(=O)OC(=O)CCCBr)c([N+](=O)[O-])c1Br	-87
C=CCC(=O)OC(=O)c1nnc(N)c(Br)c1[N+](=O)[O-] + C ⇌ C=CCC + Nc1nnc(C(=O)OC=O)c([N+](=O)[O-])c1Br	34
C=CCC(=O)OC(=O)c1nnc(N)c(Br)c1[N+](=O)[O-] + Cl ⇌ C=CCC(=O)OC(=O)c1nnc(N)c(Cl)c1[N+](=O)[O-] + Br	4
C=CCC(=O)OC(=O)c1nnc(N)c(Br)c1[N+](=O)[O-] + O ⇌ Nc1nnc(C(=O)OC(=O)CCCO)c([N+](=O)[O-])c1Br	-40
C=CCC(=O)OC(=O)c1nnc(N)c(Br)c1[N+](=O)[O-] + [H][H] ⇌ CCCC(=O)OC(=O)c1nnc(N)c(Br)c1[N+](=O)[O-]	-139
C=CCC(=O)OC(=O)c1nnc(N)c(Br)c1[N+](=O)[O-] + 3 [H][H] ⇌ C=CCC(=O)OC(=O)c1nnc(N)c(Br)c1N + 2 O	-559
C=CCC(=O)OC(=O)c1nnc(N)c(Br)c1[N+](=O)[O-] + BrBr ⇌ Nc1nnc(C(=O)OC(=O)CC(Br)CBr)c([N+](=O)[O-])c1Br	-128
C=CCC(=O)OC(=O)c1nnc(N)c(Br)c1[N+](=O)[O-] + Br ⇌ CC(Br)CC(=O)OC(=O)c1nnc(N)c(Br)c1[N+](=O)[O-]	-81
C=CCC(=O)c1ccncc1C(=O)OC + ClCl ⇌ C=CCC(=O)c1ccnc(Cl)c1C(=O)OC + Cl	-111
C=CCC(=O)c1ccncc1C(=O)OC + O ⇌ C=CCC(O)(O)c1ccncc1C(=O)OC	-26
C=CCC(=O)c1ccncc1C(=O)OC + Cl ⇌ COC(=O)c1cnccc1C(=O)CCCCl	-70
C=CCC(=O)c1ccncc1C(=O)OC + ClCl ⇌ C=CCC(=O)c1cc(Cl)ncc1C(=O)OC + Cl	-127
C=CCC(=O)c1ccncc1C(=O)OC + Br ⇌ COC(=O)c1cnccc1C(=O)CC(C)Br	-86
C=CCC(=O)c1ccncc1C(=O)OC + O[N+](=O)[O-] ⇌ C=CCC(=O)c1ccnc([N+](=O)[O-])c1C(=O)OC + O	-99
C=CCC(=O)c1ccncc1C(=O)OC + O ⇌ C=CCC(=O)c1ccncc1C(=O)O + CO	22
C=CCC(=O)c1ccncc1C(=O)OC + CN ⇌ C=CCC(=NC)c1ccncc1C(=O)OC + O	-12
C=CCC(C)(C)C1CCC(S)(P(C)CCO)CN1 + C ⇌ C=CCC(C)C1CCC(S)(P(C)CCO)CN1 + CC	27
C=CCC(C)(C)C1CCC(S)(P(C)CCO)CN1 + BrBr ⇌ CP(CCO)C1(S)CCC(C(C)(C)CC(Br)CBr)NC1	-104
C=CCC(C)(C)C1CCC(S)(P(C)CCO)CN1 + Br ⇌ CP(CCO)C1(S)CCC(C(C)(C)CCCBr)NC1	-61
C=CCC(C)(C)C1CCC(S)(P(C)CCO)CN1 ⇌ C=CCC(C)(C)C1CCC(S)(P(C)C=C)CN1 + O	37
C=CCC(C)(C)C1CCC(S)(P(C)CCO)CN1 + Br ⇌ CC(Br)CC(C)(C)C1CCC(S)(P(C)CCO)CN1	-60
C=CCC(C)(C)C1CCC(S)(P(C)CCO)CN1 + C=CC=C ⇌ CP(CCO)C1(S)CCC(C(C)(C)CC2CC=CCC2)NC1	-144
C=CCC(C)(C)C1CCC(S)(P(C)CCO)CN1 + ClCl ⇌ C=CCC(C)(CCl)C1CCC(S)(P(C)CCO)CN1 + Cl	-116
C=CCC(C)(C)C1CCC(S)(P(C)CCO)CN1 + Cl ⇌ CP(CCO)C1(S)CCC(C(C)(C)CCCCl)NC1	-50
C=CCC(C)(C)CC(C)(C)c1c(C=C)sc2ncnnc12 + ClCl ⇌ C=CCC(C)(CCl)CC(C)(C)c1c(C=C)sc2ncnnc12 + Cl	-120
C=CCC(C)(C)CC(C)(C)c1c(C=C)sc2ncnnc12 + Cl ⇌ C=Cc1sc2ncnnc2c1C(C)(C)CC(C)(C)CC(C)Cl	-68
C=CCC(C)(C)CC(C)(C)c1c(C=C)sc2ncnnc12 + O ⇌ C=CCC(C)(C)CC(C)(C)c1c(C(C)O)sc2ncnnc12	-35
C=CCC(C)(C)CC(C)(C)c1c(C=C)sc2ncnnc12 + Br ⇌ C=CCC(C)(C)CC(C)(C)c1c(CCBr)sc2ncnnc12	-55
C=CCC(C)(C)CC(C)(C)c1c(C=C)sc2ncnnc12 + ClCl ⇌ C=CCC(C)(C)C(Cl)C(C)(C)c1c(C=C)sc2ncnnc12 + Cl	-112
C=CCC(C)(C)CC(C)(C)c1c(C=C)sc2ncnnc12 + [H][H] ⇌ C=Cc1sc2ncnnc2c1C(C)(C)CC(C)(C)CCC	-121
C=CCC(C)(C)CC(C)(C)c1c(C=C)sc2ncnnc12 + [H][H] ⇌ C=CCC(C)(C)CC(C)(C)c1c(CC)sc2ncnnc12	-112
C=CCC(C)(C)CC(C)(C)c1c(C=C)sc2ncnnc12 + BrBr ⇌ C=CCC(C)(C)CC(C)(C)c1c(C(Br)CBr)sc2ncnnc12	-106